Deprotonation enthalpies (calculated, gas phase, 298.15 K, from a machine-learned potential, ±0.02 eV)

NC(O)C[N+](=O)[O-]:

ion formed	atom	deprotonation enthalpy (eV)
NC(O)[CH-][N+](=O)[O-]	C	14.960
NC([O-])C[N+](=O)[O-]	O	15.404
[NH-]C(O)C[N+](=O)[O-]	N	15.980

CC(=O)Nc1cnc(S(C)(=O)=O)nc1:

ion formed	atom	deprotonation enthalpy (eV)
CC(=O)[N-]c1cnc(S(C)(=O)=O)nc1	N	14.199
[CH2-]C(=O)Nc1cnc(S(C)(=O)=O)nc1	C	15.171
[CH2-]S(=O)(=O)c1ncc(NC(C)=O)cn1	C	15.841